**Isomers (computed, isolated molecules, 298.15 K)**

C4H10O3Si (±0.016 eV)

isomer	ΔH relative to the lowest isomer listed (eV)
OC[SiH2]OC[C@@H]1CO1	1.929
O=C(O)C[C@@H]([SiH3])CO	1.004
CC(=O)O[C@@H]([SiH3])CO	1.430
CCCO[SiH2]C(=O)O	0.000

C6H7FO3 (±0.009 eV)

isomer	ΔH relative to the lowest isomer listed (eV)
O=C1OC[C@@H]([C@H]2CO2)[C@H]1F	0.059
O=C1OC[C@@H]([C@H]2CO2)[C@@H]1F	0.040
O=C1OC[C@@H]([C@@H]2CO2)[C@H]1F	0.043
O=C1OC[C@@H]([C@@H]2CO2)[C@@H]1F	0.000

C7H15NO (±0.018 eV)

isomer	ΔH relative to the lowest isomer listed (eV)
CN1CCC(CO)CC1	0.224
CC1CCN(CO)CC1	0.000

C3H5NO4 (±0.016 eV)

isomer	ΔH relative to the lowest isomer listed (eV)
NOC(=O)CC(=O)O	2.218
O=[N+]([O-])C1COOC1	7.212
CN(C(=O)O)C(=O)O	0.000
O=C(CO)C[N+](=O)[O-]	4.639
NC(=O)CC(=O)OO	3.081

C9H8FNO4 (±0.03 eV)

isomer	ΔH relative to the lowest isomer listed (eV)
O=C(O)[C@@H](Cc1ccc(F)cc1)[N+](=O)[O-]	0.034
O=C(O)[C@@H](F)Cc1ccc([N+](=O)[O-])cc1	0.000

C11H10N2S (±0.03 eV)

isomer	ΔH relative to the lowest isomer listed (eV)
c1csc([C@@H]2N[C@@H]2c2ccncc2)c1	0.000
C=C[C@@H](S/C=C\C#N)c1ccncc1	0.312

C6H8N2O (±0.018 eV)

isomer	ΔH relative to the lowest isomer listed (eV)
CC(=O)c1ccc(N)[nH]1	0.610
CC(=O)Cc1cnc[nH]1	0.727
Cc1cc([C@@H]2CO2)[nH]n1	2.373
CC(=O)c1cc(C)n[nH]1	0.974
C=CCc1cc(O)[nH]n1	1.967
Cc1ccc(C(N)=O)[nH]1	0.000
OCCc1ncccn1	0.960
CC(=O)Cc1ccn[nH]1	1.219
Oc1cc(C2CC2)[nH]n1	2.079
CCc1nccc(O)n1	0.331
OCCc1ccncn1	0.973
CC(=O)Cc1cc[nH]n1	1.228

C8H14O2S (±0.009 eV)

isomer	ΔH relative to the lowest isomer listed (eV)
CC(C)(C)[C@@H]1C[C@@H](S)OC1=O	0.000
CC(C)(C)[C@@H]1C[C@H](S)OC1=O	0.026